Computed electron affinities of radicals (gas phase, 298.15 K, ±2 kJ/mol):

radical: anion | electron affinity (kJ/mol)
- OCC1CCCC[N]C1: OCC1CCCC[N-]C1 | 131
- [O]CC1CCCCNC1: [O-]CC1CCCCNC1 | 206